Bond dissociation enthalpies of CC(C)(C)c1cccc(OCCl)c1 (computed, isolated molecules, 298.15 K, ±0.02 eV)

bond	radicals formed	bond dissociation enthalpy (eV)
C-H	CC(C)(C)c1cc[c]c(OCCl)c1 + [H]	4.917
C-H	CC(C)(C)c1c[c]cc(OCCl)c1 + [H]	4.881
C-H	CC(C)(C)c1[c]ccc(OCCl)c1 + [H]	4.870
C-H	CC(C)(C)c1[c]c(OCCl)ccc1 + [H]	4.831
C-H	[CH2]C(C)(C)c1cccc(OCCl)c1 + [H]	4.440
C-O	CC(C)(C)c1c[c]ccc1 + [O]CCl	4.343
C-C	C[C](C)C + ClCOc1c[c]ccc1	4.283
C-H	CC(C)(C)c1cccc(O[CH]Cl)c1 + [H]	4.202
C-Cl	[CH2]Oc1cccc(C(C)(C)C)c1 + [Cl]	3.588
C-C	[CH3] + C[C](C)c1cccc(OCCl)c1	3.293
C-O	CC(C)(C)c1cccc([O])c1 + [CH2]Cl	2.828